Calculated isomers (gas phase, 298.15 K, from a machine-learned potential, ±0.3 kcal/mol):

C9H10N6O

| isomer | enthalpy above the lowest of these (kcal/mol) |
| --- | --- |
| CN(C)/C(=N\c1nnno1)c1cccnc1 | 3.5 |
| CN(C)/C(=N/c1nnno1)c1cccnc1 | 0.0 |

C5H6FNO2

| isomer | enthalpy above the lowest of these (kcal/mol) |
| --- | --- |
| CC(=O)[C@H]1NC(=O)[C@H]1F | 0.1 |
| CC(=O)[C@H]1NC(=O)[C@@H]1F | 0.0 |

C13H16NO2PS

| isomer | enthalpy above the lowest of these (kcal/mol) |
| --- | --- |
| C=C[C@H](S/C=C\P(C)C)c1ccc([N+](=O)[O-])cc1 | 0.4 |
| C=C[C@H](S/C=C/P(C)C)c1ccc([N+](=O)[O-])cc1 | 0.0 |